Reaction thermochemistry (calculated, gas phase, 298.15 K, ±4 kJ/mol)

reaction: type; heat of reaction (kJ/mol); Gibbs energy of reaction (kJ/mol)
- O=C(O)CC(=O)c1cccc([N+](=O)[O-])c1 + C ⇌ CCC(=O)c1cccc([N+](=O)[O-])c1 + O=CO: exchange of groups with methane; 25; 15
- O=C(O)CC(=O)c1cccc([N+](=O)[O-])c1 + CN ⇌ CNC(=O)CC(=O)c1cccc([N+](=O)[O-])c1 + O: condensation of the acid with methylamine; -39; -36
- O=C(O)CC(=O)c1cccc([N+](=O)[O-])c1 + ClCl ⇌ O=C(O)CC(=O)c1cc([N+](=O)[O-])ccc1Cl + Cl: chlorination of the aromatic ring; -104; -100
- O=C(O)CC(=O)c1cccc([N+](=O)[O-])c1 ⇌ CC(=O)c1cccc([N+](=O)[O-])c1 + O=C=O: loss of carbon dioxide; -43; -89